## Computed conformers (isolated molecules, atoms numbered as in the SMILES, hydrogens last, machine-learned potential, ±0.004 eV)

### CO/C(Cc1ccc(F)cc1)=N/CCC(C)=O

| conformer | shape | ΔE (eV) |
| --- | --- | --- |
| 1 | C1-O2-C3-C4 -179°; O2-C3-C4-C5 106°; C3-C4-C5-C6 -45°; C3-N12-C13-C14 -122°; N12-C13-C14-C15 72° | 0.000 |
| 2 | C1-O2-C3-C4 176°; O2-C3-C4-C5 -106°; C3-C4-C5-C6 -130°; C3-N12-C13-C14 -105°; N12-C13-C14-C15 -50° | 0.055 |
| 3 | C1-O2-C3-C4 177°; O2-C3-C4-C5 -91°; C3-C4-C5-C6 65°; C3-N12-C13-C14 -176°; N12-C13-C14-C15 -180° | 0.069 |
| 4 | C1-O2-C3-C4 -176°; O2-C3-C4-C5 91°; C3-C4-C5-C6 -70°; C3-N12-C13-C14 -173°; N12-C13-C14-C15 180° | 0.070 |
| 5 | C1-O2-C3-C4 179°; O2-C3-C4-C5 -110°; C3-C4-C5-C6 38°; C3-N12-C13-C14 -114°; N12-C13-C14-C15 179° | 0.079 |

### CO/C(Cc1ccc(F)cc1)=N/CCF

| conformer | shape | ΔE (eV) |
| --- | --- | --- |
| 1 | C1-O2-C3-C4 177°; O2-C3-C4-C5 -92°; C3-C4-C5-C6 -120°; C3-N12-C13-C14 100°; N12-C13-C14-F15 -69° | 0.000 |
| 2 | C1-O2-C3-C4 177°; O2-C3-C4-C5 -99°; C3-C4-C5-C6 65°; C3-N12-C13-C14 -108°; N12-C13-C14-F15 -177° | 0.023 |
| 3 | C1-O2-C3-C4 176°; O2-C3-C4-C5 -81°; C3-C4-C5-C6 144°; C3-N12-C13-C14 -138°; N12-C13-C14-F15 69° | 0.025 |
| 4 | C1-O2-C3-C4 178°; O2-C3-C4-C5 -97°; C3-C4-C5-C6 -120°; C3-N12-C13-C14 177°; N12-C13-C14-F15 -180° | 0.033 |
| 5 | C1-O2-C3-C4 178°; O2-C3-C4-C5 -98°; C3-C4-C5-C6 -128°; C3-N12-C13-C14 105°; N12-C13-C14-F15 176° | 0.058 |

### CO/C(Cc1ccc(F)cc1)=N\CCF

| conformer | shape | ΔE (eV) |
| --- | --- | --- |
| 1 | C1-O2-C3-C4 -12°; O2-C3-C4-C5 -70°; C3-C4-C5-C6 -31°; C3-N12-C13-C14 112°; N12-C13-C14-F15 -66° | 0.000 |
| 2 | C1-O2-C3-C4 -8°; O2-C3-C4-C5 -73°; C3-C4-C5-C6 -42°; C3-N12-C13-C14 -179°; N12-C13-C14-F15 -179° | 0.013 |
| 3 | C1-O2-C3-C4 -13°; O2-C3-C4-C5 -71°; C3-C4-C5-C6 -42°; C3-N12-C13-C14 -164°; N12-C13-C14-F15 70° | 0.032 |
| 4 | C1-O2-C3-C4 -14°; O2-C3-C4-C5 -72°; C3-C4-C5-C6 -46°; C3-N12-C13-C14 86°; N12-C13-C14-F15 176° | 0.045 |
| 5 | C1-O2-C3-C4 -5°; O2-C3-C4-C5 -75°; C3-C4-C5-C6 139°; C3-N12-C13-C14 -89°; N12-C13-C14-F15 -175° | 0.052 |

### CO/C(Cc1ccc(F)cc1)=N/C[SiH3]

| conformer | shape | ΔE (eV) |
| --- | --- | --- |
| 1 | C1-O2-C3-C4 178°; O2-C3-C4-C5 -103°; C3-C4-C5-C6 -123°; C3-N12-C13-Si14 -106° | 0.000 |
| 2 | C1-O2-C3-C4 179°; O2-C3-C4-C5 -101°; C3-C4-C5-C6 -136°; C3-N12-C13-Si14 96° | 0.033 |
| 3 | C1-O2-C3-C4 180°; O2-C3-C4-C5 -103°; C3-C4-C5-C6 -142°; C3-N12-C13-Si14 96° | 0.034 |
| 4 | C1-O2-C3-C4 178°; O2-C3-C4-C5 -85°; C3-C4-C5-C6 -33°; C3-N12-C13-Si14 96° | 0.053 |

### CO/C(Cc1ccc(F)cc1)=N\C[SiH3]

| conformer | shape | ΔE (eV) |
| --- | --- | --- |
| 1 | C1-O2-C3-C4 -12°; O2-C3-C4-C5 -72°; C3-C4-C5-C6 135°; C3-N12-C13-Si14 91° | 0.000 |
| 2 | C1-O2-C3-C4 -16°; O2-C3-C4-C5 -67°; C3-C4-C5-C6 -37°; C3-N12-C13-Si14 94° | 0.001 |
| 3 | C1-O2-C3-C4 -13°; O2-C3-C4-C5 -72°; C3-C4-C5-C6 -42°; C3-N12-C13-Si14 -89° | 0.008 |

### CO/C(Cc1ccc(F)cc1)=N\Cc1cccs1

| conformer | shape | ΔE (eV) |
| --- | --- | --- |
| 1 | C1-O2-C3-C4 5°; O2-C3-C4-C5 73°; C3-C4-C5-C6 -144°; C3-N12-C13-C14 -87°; N12-C13-C14-C15 -100° | 0.000 |
| 2 | C1-O2-C3-C4 16°; O2-C3-C4-C5 71°; C3-C4-C5-C6 -145°; C3-N12-C13-C14 -84°; N12-C13-C14-C15 103° | 0.009 |
| 3 | C1-O2-C3-C4 -9°; O2-C3-C4-C5 -74°; C3-C4-C5-C6 -43°; C3-N12-C13-C14 178°; N12-C13-C14-C15 -1° | 0.056 |
| 4 | C1-O2-C3-C4 -12°; O2-C3-C4-C5 -73°; C3-C4-C5-C6 -44°; C3-N12-C13-C14 -83°; N12-C13-C14-C15 113° | 0.062 |